Reaction thermochemistry, computed (gas phase, 298.15 K, ±0.5 to 1.2 kcal/mol)

reaction: type; heat of reaction (kcal/mol)
COc1cc(C)c2c(CO)c(C(=O)OCS(C)(=O)=O)ccc2c1 + C → COc1cc(C)c2c(CO)c(C)ccc2c1 + CS(=O)(=O)COC=O: exchange of groups with methane; 12.7
CC(=O)Oc1nc([N+](=O)[O-])cs1 + ClCl → CC(=O)Oc1nc([N+](=O)[O-])c(Cl)s1 + Cl: chlorination of the aromatic ring; -20.2
ONc1[nH]nc2c1CC2 + ClCl → ONc1[nH]nc2c1CC2Cl + Cl: chlorination of a saturated carbon; -28.8
C[Si](C)(C)c1cnn[nH]1 + ClCl → C[Si](C)(CCl)c1cnn[nH]1 + Cl: chlorination of a saturated carbon; -26.6
CSC1CCC(=O)C(C(=O)O)C1 + C#N → CSC1CCC(O)(C#N)C(C(=O)O)C1: addition of hydrogen cyanide to the carbonyl group; -13.9
CC(C)(C)C=CCl + Br → CC(C)(C)C(Br)CCl: addition of hydrogen bromide to the C=C bond; -15.4
OCn1cccc1 + ClCl → OCn1ccc(Cl)c1 + Cl: chlorination of the aromatic ring; -27.2
C=CC(NC=CCOC)c1ccc([N+](=O)[O-])cc1 + Cl → COCC=CNC(CCCl)c1ccc([N+](=O)[O-])cc1: addition of hydrogen chloride to the C=C bond; -16.1
O=CCC(=O)Nc1cccc(C=O)c1 + O[N+](=O)[O-] → O=CCC(=O)Nc1cccc(C=O)c1[N+](=O)[O-] + O: nitration of the aromatic ring with nitric acid; -22.0
COc1cc(SC2(N(C)C)CCCCN2)c(C(C)=O)cc1C=O + OO → COc1cc(SC2(N(C)C)CCCCN2)c(C(C)=O)cc1C(=O)O + O: oxidation of the C(=O)-H group with hydrogen peroxide; -84.1
C#CCCCC(C)C + ClCl → C#CCCC(Cl)C(C)C + Cl: chlorination of a saturated carbon; -32.3
Fc1ccn(C=Nc2nc(C=CN3CCCCCCC3)n[nH]2)n1 + Cl → Fc1ccn(C=Nc2nc(CC(Cl)N3CCCCCCC3)n[nH]2)n1: addition of hydrogen chloride to the C=C bond; -4.2